Computed heats of reaction (gas phase, 298.15 K, from a machine-learned potential, ±0.7 kcal/mol)

reaction	reaction enthalpy (kcal/mol)	Gibbs energy of reaction (kcal/mol)
COC1CCN(C(C)=O)CC1 + C -> CC + COC1CCN(C=O)CC1	6.1	5.1
COC1CCN(C(C)=O)CC1 + ClCl -> COC1(Cl)CCN(C(C)=O)CC1 + Cl	-35.9	-34.6
CC(C)CS(=O)(=O)NCC(N)=O + ClCl -> CC(CCl)CS(=O)(=O)NCC(N)=O + Cl	-29.2	-28.5
CC(C)CS(=O)(=O)NCC(N)=O + C -> CC(N)=O + CNS(=O)(=O)CC(C)C	4.8	0.6
O=C(O)[SiH2]OCBr + N -> NCO[SiH2]C(=O)O + Br	-0.9	0.2
O=C(O)[SiH2]OCBr + CO -> COC(=O)[SiH2]OCBr + O	-5.4	-4.1
CN(C)c1ccncc1C1CC1 + [H][H] -> CC(C)c1cnccc1N(C)C	-35.9	-27.8
CN(C)c1ccncc1C1CC1 + [H][H] -> CCCc1cnccc1N(C)C	-35.3	-27.9
CC(=O)OC1CCCC1S + C -> CC + O=COC1CCCC1S	10.0	9.8
CC(=O)OC1CCCC1S + O -> CC(=O)O + OC1CCCC1S	2.6	1.3
COC(=O)CNCC#N + O -> COC(=O)CNCC(N)=O	-20.9	-9.4
COC(=O)CNCC#N + C -> CCNCC#N + COC=O	7.9	5.8
O=c1cc(-c2ccncc2)cc[nH]1 + O[N+](=O)[O-] -> O=c1[nH]ccc(-c2ccncc2)c1[N+](=O)[O-] + O	-20.1	-19.2
O=c1cc(-c2ccncc2)cc[nH]1 + ClCl -> O=c1cc(-c2ccncc2Cl)cc[nH]1 + Cl	-27.0	-26.3
O=C1CC(Br)CCN1S + N -> NC1CCN(S)C(=O)C1 + Br	3.8	4.3
O=C1CC(Br)CCN1S + ClCl -> O=C1CC(Br)CC(Cl)N1S + Cl	-32.4	-31.8
OCCC1CNCN1 + C -> CC1CNCN1 + CCO	6.1	3.1
OCCC1CNCN1 + C -> CCC1CNCN1 + CO	8.6	6.0
COc1cccc(O)c1 + O[N+](=O)[O-] -> COc1cc(O)cc([N+](=O)[O-])c1 + O	-30.6	-29.2
COc1cccc(O)c1 + ClCl -> COc1cc(O)ccc1Cl + Cl	-27.2	-26.7
O=CC1(SC2CCCCC2[N+](=O)[O-])CC1 + C -> C=O + CC1(SC2CCCCC2[N+](=O)[O-])CC1	12.8	11.3
O=CC1(SC2CCCCC2[N+](=O)[O-])CC1 + CO -> COC(O)C1(SC2CCCCC2[N+](=O)[O-])CC1	-10.9	2.5
FC(F)(F)c1coc(S)n1 + ClCl -> FC(F)(F)c1nc(S)oc1Cl + Cl	-22.2	-21.6
FC(F)(F)c1coc(S)n1 + C -> Cc1coc(S)n1 + FC(F)F	1.1	-0.7